## Bond lengths and angles of CCc1cncc([C@@H](CCl)NOCN)c1/C=N/OCCO (computed, isolated molecules, atoms numbered as in the SMILES, hydrogens last)

| bond | length (Å) |
| --- | --- |
| C1-C2 | 1.528 |
| C2-C3 | 1.506 |
| C3:C4 | 1.396 |
| C4:N5 | 1.331 |
| N5:C6 | 1.332 |
| C6:C7 | 1.391 |
| C7-C8 | 1.511 |
| C8-C9 | 1.522 |
| C9-Cl10 | 1.788 |
| C8-N11 | 1.464 |
| N11-O12 | 1.434 |
| O12-C13 | 1.432 |
| C13-N14 | 1.425 |
| C7:C15 | 1.405 |
| C15-C16 | 1.477 |
| C16=N17 | 1.278 |
| N17-O18 | 1.396 |
| O18-C19 | 1.431 |
| C19-C20 | 1.509 |
| C20-O21 | 1.415 |
| C15:C3 | 1.403 |
| C1-H22 | 1.089 |
| C1-H23 | 1.090 |
| C1-H24 | 1.090 |
| C2-H25 | 1.087 |
| C2-H26 | 1.091 |
| C4-H27 | 1.084 |
| C6-H28 | 1.084 |
| C8-H29 | 1.095 |
| C9-H30 | 1.085 |
| C9-H31 | 1.085 |
| N11-H32 | 1.018 |
| C13-H33 | 1.088 |
| C13-H34 | 1.089 |
| N14-H35 | 1.011 |
| N14-H36 | 1.009 |
| C16-H37 | 1.087 |
| C19-H38 | 1.088 |
| C19-H39 | 1.090 |
| C20-H40 | 1.089 |
| C20-H41 | 1.093 |
| O21-H42 | 0.960 |

| angle | value (degrees) |
| --- | --- |
| C1-C2-C3 | 111.9 |
| C2-C3-C4 | 118.6 |
| C2-C3-C15 | 124.0 |
| C4-C3-C15 | 117.3 |
| C3-C4-N5 | 125.2 |
| C4-N5-C6 | 116.5 |
| N5-C6-C7 | 124.4 |
| C6-C7-C8 | 117.6 |
| C6-C7-C15 | 118.2 |
| C8-C7-C15 | 124.2 |
| C7-C8-C9 | 111.6 |
| C7-C8-N11 | 111.3 |
| C9-C8-N11 | 109.6 |
| C8-C9-Cl10 | 110.9 |